**Deprotonation enthalpy by substituent, calculated (gas phase, 298.15 K, ±0.5 kcal/mol)**

substituent,molecule,product,deprotonation enthalpy (kcal/mol)
carboxy,N#CCC(N)CC(=O)O,N#C[CH-]C(N)CC(=O)O,356.0
methylsulfonyl,CS(=O)(=O)CC(N)CC#N,CS(=O)(=O)CC(N)[CH-]C#N,356.1
nitro,N#CCC(N)C[N+](=O)[O-],N#C[CH-]C(N)C[N+](=O)[O-],357.2
cyano,N#CCC(N)CC#N,N#C[CH-]C(N)CC#N,359.3
chloro,N#CCC(N)CCl,N#C[CH-]C(N)CCl,361.8
carbamoyl,N#CCC(N)CC(N)=O,N#C[CH-]C(N)CC(N)=O,363.1
mercapto,N#CCC(N)CS,N#C[CH-]C(N)CS,364.1
acetoxy,CC(=O)OCC(N)CC#N,CC(=O)OCC(N)[CH-]C#N,364.3
formyl,N#CCC(N)CC=O,N#C[CH-]C(N)CC=O,364.4
methylthio,CSCC(N)CC#N,CSCC(N)[CH-]C#N,366.8
phenyl,N#CCC(N)Cc1ccccc1,N#C[CH-]C(N)Cc1ccccc1,366.8
ethynyl,C#CCC(N)CC#N,C#CCC(N)[CH-]C#N,367.2
methoxycarbonyl,COC(=O)CC(N)CC#N,COC(=O)CC(N)[CH-]C#N,367.3
acetyl,CC(=O)CC(N)CC#N,CC(=O)CC(N)[CH-]C#N,367.9
methoxy,COCC(N)CC#N,COCC(N)[CH-]C#N,368.9
dimethylamino,CN(C)CC(N)CC#N,CN(C)CC(N)[CH-]C#N,369.4
vinyl,C=CCC(N)CC#N,C=CCC(N)[CH-]C#N,369.5
isopropyl,CC(C)CC(N)CC#N,CC(C)CC(N)[CH-]C#N,369.8
cyclopropyl,N#CCC(N)CC1CC1,N#C[CH-]C(N)CC1CC1,369.9
H,CC(N)CC#N,CC(N)[CH-]C#N,371.0